Computed positions (Å) and forces (eV/Å, ±0.009), a distorted molecule. Atoms in the order of the SMILES, hydrogens last

**CP(C)[C@](N)(O)CCCl**

Energy above the relaxed shape: 1.924 eV

22
positions, forces
C 0.057 0.163 2.501 -0.702 -1.383 -4.048
P 1.237 0.518 1.049 -0.241 0.402 0.847
C 2.085 -1.085 0.782 -3.456 -0.937 -2.048
C 0.156 0.680 -0.471 -7.088 -2.895 6.988
N 0.876 0.886 -1.482 2.693 0.894 -7.511
O -0.867 1.685 -0.089 2.393 2.984 0.041
C -0.864 -0.505 -0.656 4.030 -0.591 -0.088
C -1.994 -0.425 -1.518 -0.951 6.221 -2.192
Cl -1.536 -0.220 -3.259 0.163 -0.253 -0.453
H -0.471 -0.796 2.373 0.371 0.138 0.059
H -0.698 0.895 2.518 -0.742 1.208 0.057
H 0.597 0.154 3.352 1.751 0.016 2.801
H 1.297 -1.938 0.790 1.332 1.213 -0.039
H 2.555 -1.070 -0.213 0.065 -0.024 0.558
H 2.729 -1.234 1.565 1.848 -0.468 1.650
H 0.328 0.983 -2.359 0.799 -0.152 0.680
H 1.508 1.623 -1.379 1.315 1.214 -0.009
H -0.288 2.523 0.003 -1.753 -1.564 -0.025
H -1.250 -0.781 0.262 -0.593 -0.420 2.213
H -0.216 -1.310 -0.984 -0.036 -0.617 -0.061
H -2.604 -1.222 -1.520 -2.061 -2.706 0.292
H -2.579 0.590 -1.388 0.865 -2.276 0.286

Bond to hydrogen, length, relaxed length, force on H away from its neighbour:
C1–H10 1.102 1.090 -0.305
C1–H11 1.052 1.088 1.374
C1–H12 1.008 1.089 3.303
C3–H13 1.161 1.089 -1.795
C3–H14 1.101 1.088 -0.477
C3–H15 1.025 1.090 2.490
N5–H16 1.039 1.012 -1.010
N5–H17 0.976 1.011 1.767
O6–H18 1.023 0.962 -2.276
C7–H19 1.033 1.091 2.300
C7–H20 1.084 1.087 0.455
C8–H21 1.004 1.086 3.401
C8–H22 1.179 1.084 -2.358